Relaxed molecules: calculated positions (Å); atoms in the order of the SMILES, hydrogens last

atom  x (Å)   y (Å)   z (Å)
C1    -0.833  -0.815  -4.224
C2    -0.603  -0.980  -3.052
C3    -0.323  -1.142  -1.627
C4    -0.147  0.208   -0.935
C5    0.159   0.050   0.549
O6    1.411   -0.537  0.631
C7    1.838   -0.851  1.954
O8    -0.739  -0.789  1.204
C9    -2.078  -0.326  1.273
O10   0.111   1.276   1.237
C11   0.976   2.281   0.739
H12   -1.034  -0.684  -5.258
H13   -1.135  -1.698  -1.159
H14   0.582   -1.734  -1.495
H15   -1.046  0.814   -1.051
H16   0.674   0.747   -1.403
H17   1.763   0.022   2.602
H18   1.246   -1.661  2.371
H19   2.875   -1.155  1.865
H20   -2.136  0.642   1.765
H21   -2.620  -1.067  1.854
H22   -2.530  -0.258  0.280
H23   1.981   1.892   0.575
H24   0.599   2.710   -0.191
H25   1.008   3.058   1.497

Bonds of each atom but hydrogen, with their lengths:
C1: C2 1.206, H12 1.061
C2: C1 1.206, C3 1.461
C3: C2 1.461, C4 1.527, H13 1.090, H14 1.089
C4: C3 1.527, C5 1.523, H15 1.090, H16 1.088
C5: C4 1.523, O6 1.385, O8 1.393, O10 1.407
O6: C5 1.385, C7 1.425
C7: O6 1.425, H17 1.090, H18 1.086, H19 1.084
O8: C5 1.393, C9 1.418
C9: O8 1.418, H20 1.087, H21 1.086, H22 1.093
O10: C5 1.407, C11 1.416
C11: O10 1.416, H23 1.090, H24 1.091, H25 1.086

Triple bond: C1#C2

SMILES: C#CCCC(OC)(OC)OC

atom  x (Å)   y (Å)   z (Å)
C1    -2.542  -1.023  -2.720
C2    -1.615  -0.440  -1.958
C3    -1.348  0.994   -1.977
C4    -0.652  1.736   -1.101
C5    -0.062  1.314   0.182
C6    1.271   1.624   0.465
C7    1.846   1.259   1.673
C8    1.077   0.594   2.629
C9    1.664   0.216   3.882
N10   2.139   -0.093  4.891
C11   -0.263  0.297   2.368
C12   -0.822  0.654   1.152
O13   -0.897  -1.240  -1.073
C14   0.437   -1.380  -1.336
C15   1.100   -2.160  -0.246
O16   0.963   -0.926  -2.312
H17   -3.150  -0.424  -3.380
H18   -2.700  -2.088  -2.680
H19   -1.748  1.495   -2.848
H20   -0.494  2.776   -1.361
H21   1.866   2.139   -0.278
H22   2.880   1.488   1.882
H23   -0.853  -0.210  3.118
H24   -1.857  0.425   0.948
H25   1.065   -1.580  0.676
H26   2.130   -2.358  -0.521
H27   0.565   -3.091  -0.074

Bonds of each atom but hydrogen, with their lengths:
C1: C2 1.334, H17 1.079, H18 1.077
C2: C1 1.334, C3 1.459, O13 1.392
C3: C2 1.459, C4 1.343, H19 1.081
C4: C3 1.343, C5 1.474, H20 1.084
C5: C4 1.474, C6 1.398, C12 1.398
C6: C5 1.398, C7 1.387, H21 1.082
C7: C6 1.387, C8 1.396, H22 1.079
C8: C7 1.396, C9 1.434, C11 1.397
C9: C8 1.434, N10 1.157
N10: C9 1.157
C11: C8 1.397, C12 1.385, H23 1.081
C12: C5 1.398, C11 1.385, H24 1.079
O13: C2 1.392, C14 1.367
C14: O13 1.367, C15 1.495, O16 1.198
C15: C14 1.495, H25 1.090, H26 1.084, H27 1.087
O16: C14 1.198

Double bonds: C1=C2, C3=C4, C14=O16
Triple bond: C9#N10
Aromatic bonds: C5:C6, C5:C12, C6:C7, C7:C8, C8:C11, C11:C12

C3=C4 Z: C2 and C5 on the same side

SMILES: C=C(/C=C\c1ccc(C#N)cc1)OC(C)=O